## Conformers (calculated, isolated molecules, atoms numbered as in the SMILES, hydrogens last, from a machine-learned potential, ±0.4 kJ/mol)

### COC(=O)c1cccc2cc[nH]c12

conformer,shape,ΔE (kJ/mol)
1,C1-O2-C3-O4 0°; O2-C3-C5-C6 0°; hydrogen bond N12-H···O4 2.16 Å,0.00
2,C1-O2-C3-O4 0°; O2-C3-C5-C6 -179°,8.67

### COc1cc2cccc(C(C)(C)C)c2[nH]1

conformer,shape,ΔE (kJ/mol)
1,C1-O2-C3-C4 0°; C8-C9-C10-C11 119°,0.00
2,C1-O2-C3-C4 0°; C8-C9-C10-C11 60°,6.44
3,C1-O2-C3-C4 179°; C8-C9-C10-C11 0°,18.22
4,C1-O2-C3-C4 -180°; C8-C9-C10-C11 -180°,24.45

### COc1cc2cccc(C(C)=O)c2[nH]1

conformer,shape,ΔE (kJ/mol)
1,C1-O2-C3-C4 0°; C8-C9-C10-C11 0°; hydrogen bond N14-H···O12 2.14 Å,0.00
2,C1-O2-C3-C4 179°; C8-C9-C10-C11 0°; hydrogen bond N14-H···O12 2.08 Å,13.28
3,C1-O2-C3-C4 0°; C8-C9-C10-C11 -180°,26.95

### COc1cc2cccc(C(C)C)c2[nH]1

conformer,shape,ΔE (kJ/mol)
1,C1-O2-C3-C4 0°; C8-C9-C10-C11 62°,0.00
2,C1-O2-C3-C4 0°; C8-C9-C10-C11 -117°,0.03
3,C1-O2-C3-C4 -179°; C8-C9-C10-C11 117°,18.18
4,C1-O2-C3-C4 179°; C8-C9-C10-C11 62°,18.57

### COc1cc2cccc(C(F)(F)F)c2[nH]1

conformer,shape,ΔE (kJ/mol)
1,C1-O2-C3-C4 0°; C8-C9-C10-F11 60°,0.00
2,C1-O2-C3-C4 180°; C8-C9-C10-F11 60°,16.77

### COc1cc2cccc(Cc3ccccc3)c2[nH]1

conformer,shape,ΔE (kJ/mol)
1,C1-O2-C3-C4 0°; C8-C9-C10-C11 131°; C9-C10-C11-C12 129°,0.00
2,C1-O2-C3-C4 -1°; C8-C9-C10-C11 124°; C9-C10-C11-C12 -42°,0.31
3,C1-O2-C3-C4 1°; C8-C9-C10-C11 -1°; C9-C10-C11-C12 95°,8.51
4,C1-O2-C3-C4 -1°; C8-C9-C10-C11 -60°; C9-C10-C11-C12 123°,11.52